Distorted molecules, calculated positions (Å) and forces (eV/Å, ±0.009). Atoms in the order of the SMILES, hydrogens last

CC[C@H](F)Cc1ccc(Cl)cc1:

Energy above the relaxed shape: 7.648 eV

atom x y z Fx Fy Fz
C1 -1.668 -1.496 2.549 -2.654 8.265 -6.899
C2 -0.523 -0.757 1.881 -5.797 -1.281 -7.421
C3 0.289 -1.620 0.822 -5.698 -1.127 -0.178
F4 0.724 -2.732 1.504 0.972 -0.226 0.138
C5 1.391 -0.902 0.128 -0.181 3.739 0.269
C6 0.861 0.388 -0.722 -0.644 -13.174 -3.575
C7 0.319 0.124 -1.968 -0.259 -4.307 -0.815
C8 -0.272 1.057 -2.814 1.917 -1.706 3.063
C9 -0.125 2.176 -2.183 -0.065 8.634 0.140
Cl10 -0.635 3.755 -3.153 0.223 -1.521 0.898
C11 0.613 2.565 -0.950 -9.145 9.249 -12.164
C12 1.011 1.580 -0.453 7.952 -1.577 12.646
H13 -2.300 -1.032 3.259 -0.325 1.771 0.473
H14 -1.572 -2.283 2.954 3.080 -10.685 5.323
H15 -2.354 -1.808 1.744 -0.122 0.425 -0.007
H16 0.129 -0.552 2.511 5.860 2.998 5.766
H17 -0.998 0.135 1.233 1.401 -1.596 1.858
H18 -0.667 -2.137 0.113 2.980 1.750 1.145
H19 1.940 -1.590 -0.474 0.560 -0.216 -0.498
H20 2.042 -0.372 0.897 -0.449 -1.193 -0.694
H21 0.363 -0.923 -2.363 -0.120 0.817 0.630
H22 -0.525 0.923 -3.771 -1.263 -0.579 -3.174
H23 0.357 3.529 -0.706 0.750 2.050 1.081
H24 1.546 1.860 0.406 1.025 -0.507 1.992

Bond to hydrogen, length, relaxed length, force on H away from its neighbour:
C1–H13 1.058 1.089 1.289
C1–H14 0.890 1.088 12.199
C1–H15 1.103 1.091 -0.039
C2–H16 0.930 1.092 8.680
C2–H17 1.200 1.092 -2.743
C3–H18 1.298 1.094 -3.518
C5–H19 1.066 1.091 0.709
C5–H20 1.138 1.091 -1.281
C7–H21 1.120 1.083 -0.991
C8–H22 0.999 1.080 3.438
C11–H23 1.027 1.080 1.994
C12–H24 1.050 1.082 2.017

O=[N+]([O-])[C@H](c1ccccc1)c1ccc(F)cc1:

Energy above the relaxed shape: 0.393 eV

atom x y z Fx Fy Fz
O1 2.083 0.499 -2.714 0.008 0.002 -0.017
N2 1.478 0.866 -1.719 -0.007 -0.009 0.004
O3 1.318 2.025 -1.377 -0.005 -0.004 0.003
C4 0.841 -0.216 -0.871 -0.002 0.031 0.022
C5 -0.645 -0.264 -1.157 -0.024 0.005 -0.012
C6 -1.261 0.512 -2.134 -0.004 -0.008 0.010
C7 -2.629 0.388 -2.365 -0.002 -0.007 0.002
C8 -3.387 -0.513 -1.630 0.008 0.020 -0.014
C9 -2.773 -1.295 -0.657 -0.018 -0.030 0.020
C10 -1.412 -1.169 -0.420 0.031 -0.004 0.009
C11 1.190 -0.002 0.576 -0.002 -0.027 -0.008
C12 0.507 0.935 1.353 0.025 -0.013 0.031
C13 0.851 1.131 2.682 0.021 -0.012 -0.013
C14 1.881 0.375 3.218 -0.097 0.048 -0.107
F15 2.213 0.559 4.504 0.011 -0.017 -0.011
C16 2.574 -0.564 2.479 -4.891 3.535 -2.758
C17 2.219 -0.745 1.147 -0.069 0.087 -0.013
H18 1.312 -1.126 -1.235 0.009 -0.009 -0.008
H19 -0.691 1.222 -2.717 0.008 0.005 -0.003
H20 -3.096 1.000 -3.122 0.000 0.002 -0.003
H21 -4.447 -0.607 -1.812 -0.009 0.001 -0.005
H22 -3.354 -2.000 -0.079 0.008 0.008 -0.005
H23 -0.939 -1.771 0.346 -0.010 0.008 -0.007
H24 -0.293 1.512 0.913 -0.014 0.011 -0.009
H25 0.340 1.853 3.300 -0.017 0.013 0.007
H26 3.272 -1.064 2.883 5.035 -3.623 2.886
H27 2.752 -1.472 0.549 0.005 -0.015 -0.005

Bond to hydrogen, length, relaxed length, force on H away from its neighbour:
C4–H18 1.087 1.087 0.014
C6–H19 1.081 1.081 0.009
C7–H20 1.080 1.080 0.003
C8–H21 1.080 1.080 0.010
C9–H22 1.081 1.081 -0.012
C10–H23 1.083 1.083 -0.014
C12–H24 1.080 1.080 0.020
C13–H25 1.079 1.079 0.021
C16–H26 0.949 1.079 6.841
C17–H27 1.082 1.082 0.015

CO[C@H](N)C(=O)NCN:

Energy above the relaxed shape: 2.005 eV

atom x y z Fx Fy Fz
C1 0.667 -1.952 -2.169 2.231 2.269 -6.155
O2 0.216 -1.041 -1.363 -2.433 3.825 4.886
C3 1.021 -0.723 -0.182 -1.518 -2.293 -0.491
N4 1.109 -1.933 0.688 4.192 1.860 -5.471
C5 0.393 0.422 0.568 1.138 1.781 2.095
O6 0.898 0.712 1.721 -2.005 -0.652 -3.528
N7 -0.545 1.149 -0.097 0.362 1.142 1.763
C8 -1.160 2.404 0.593 0.942 -3.827 2.446
N9 -1.969 1.980 1.802 -2.534 3.671 -6.075
H10 -0.067 -2.092 -2.993 0.460 0.097 0.450
H11 0.879 -2.830 -1.779 1.074 -4.191 2.102
H12 1.629 -1.486 -2.647 -1.075 -1.333 0.218
H13 1.962 -0.387 -0.603 0.660 -0.239 0.529
H14 0.316 -2.118 1.098 -5.287 -0.913 2.531
H15 1.790 -1.798 1.355 1.708 0.358 1.612
H16 -0.907 0.809 -0.981 0.256 -0.033 0.307
H17 -0.326 3.036 0.958 -0.650 -0.358 -0.528
H18 -1.741 2.777 -0.191 -1.016 1.154 -0.582
H19 -2.783 1.439 1.549 0.313 -0.042 0.080
H20 -1.473 1.625 2.486 3.181 -2.276 3.811

Bond to hydrogen, length, relaxed length, force on H away from its neighbour:
C1–H10 1.112 1.085 -0.649
C1–H11 0.984 1.087 4.805
C1–H12 1.171 1.094 -1.503
C3–H13 1.084 1.097 0.293
N4–H14 0.912 1.014 5.922
N4–H15 0.963 1.012 2.375
N7–H16 1.014 1.006 -0.348
C8–H17 1.108 1.088 -0.867
C8–H18 1.045 1.087 1.414
N9–H19 1.010 1.011 -0.250
N9–H20 0.916 1.011 5.448